**Calculated deprotonation enthalpies (isolated molecules, 298.15 K, machine-learned potential, ±2 kJ/mol)**

COC(=O)COC(=O)NCC(F)(F)F

{"ion_formed": "COC(=O)COC(=O)[N-]CC(F)(F)F", "atom": "N", "deprotonation_enthalpy_kj_per_mol": 1442.1}
{"ion_formed": "COC(=O)[CH-]OC(=O)NCC(F)(F)F", "atom": "C", "deprotonation_enthalpy_kj_per_mol": 1525.5}

COC(=O)COC(=O)NCC1CC1

{"ion_formed": "COC(=O)COC(=O)[N-]CC1CC1", "atom": "N", "deprotonation_enthalpy_kj_per_mol": 1488.2}
{"ion_formed": "COC(=O)[CH-]OC(=O)NCC1CC1", "atom": "C", "deprotonation_enthalpy_kj_per_mol": 1543.1}

COC(=O)COC(=O)NCC=O

{"ion_formed": "COC(=O)COC(=O)[N-]CC=O", "atom": "N", "deprotonation_enthalpy_kj_per_mol": 1450.6}
{"ion_formed": "COC(=O)COC(=O)N[CH-]C=O", "atom": "C", "deprotonation_enthalpy_kj_per_mol": 1458.7}
{"ion_formed": "COC(=O)[CH-]OC(=O)NCC=O", "atom": "C", "deprotonation_enthalpy_kj_per_mol": 1522.9}

COC(=O)COC(=O)NCCO

{"ion_formed": "COC(=O)COC(=O)[N-]CCO", "atom": "N", "deprotonation_enthalpy_kj_per_mol": 1461.6}
{"ion_formed": "COC(=O)[CH-]OC(=O)NCCO", "atom": "C", "deprotonation_enthalpy_kj_per_mol": 1503.2}
{"ion_formed": "COC(=O)COC(=O)NCC[O-]", "atom": "O", "deprotonation_enthalpy_kj_per_mol": 1522.5}